**Computed bond dissociation enthalpies (gas phase, 298.15 K, from a machine-learned potential, ±2 kJ/mol)**

CCC1CCN(O)CC1:

bond: radicals formed; bond dissociation enthalpy (kJ/mol)
C-C: methyl radical, [CH3] + [CH2]C1CCN(O)CC1; 374.1
C-C: ethyl radical, [CH2]C + ON1CC[CH]CC1; 369.0
N-O: CCC1CC[N]CC1 + hydroxyl radical, [OH]; 266.0
C-H: [CH2]CC1CCN(O)CC1 + hydrogen atom, [H]; 423.9
C-H: C[CH]C1CCN(O)CC1 + hydrogen atom, [H]; 413.4
C-H: CC[C]1CCN(O)CC1 + hydrogen atom, [H]; 408.9
C-H: CCC1[CH]CN(O)CC1 + hydrogen atom, [H]; 419.3
C-H: CCC1C[CH]N(O)CC1 + hydrogen atom, [H]; 398.1
O-H: CCC1CCN([O])CC1 + hydrogen atom, [H]; 312.6

CCC1CCN(S)CC1:

C-C: methyl radical, [CH3] + [CH2]C1CCN(S)CC1; 374.1
C-C: ethyl radical, [CH2]C + SN1CC[CH]CC1; 369.3
N-S: CCC1CC[N]CC1 + sulfanyl radical, [SH]; 265.1
C-H: [CH2]CC1CCN(S)CC1 + hydrogen atom, [H]; 422.4
C-H: C[CH]C1CCN(S)CC1 + hydrogen atom, [H]; 413.3
C-H: CC[C]1CCN(S)CC1 + hydrogen atom, [H]; 409.0
C-H: CCC1[CH]CN(S)CC1 + hydrogen atom, [H]; 419.9
C-H: CCC1C[CH]N(S)CC1 + hydrogen atom, [H]; 392.1
S-H: CCC1CCN([S])CC1 + hydrogen atom, [H]; 294.8

CCN1CCC(S)CC1:

C-C: methyl radical, [CH3] + [CH2]N1CCC(S)CC1; 341.2
C-N: ethyl radical, [CH2]C + SC1CC[N]CC1; 338.0
C-S: CCN1CC[CH]CC1 + sulfanyl radical, [SH]; 315.1
C-H: [CH2]CN1CCC(S)CC1 + hydrogen atom, [H]; 422.6
C-H: C[CH]N1CCC(S)CC1 + hydrogen atom, [H]; 386.1
C-H: CCN1[CH]CC(S)CC1 + hydrogen atom, [H]; 385.0
C-H: CCN1C[CH]C(S)CC1 + hydrogen atom, [H]; 418.5
C-H: CCN1CC[C](S)CC1 + hydrogen atom, [H]; 391.6
S-H: CCN1CCC([S])CC1 + hydrogen atom, [H]; 367.2

CN(C)C1CCNCC1:

C-N: methyl radical, [CH3] + C[N]C1CCNCC1; 321.6
C-N: C[N]C + [CH]1CCNCC1; 324.7
C-H: [CH2]N(C)C1CCNCC1 + hydrogen atom, [H]; 381.8
C-H: CN(C)[C]1CCNCC1 + hydrogen atom, [H]; 384.3
C-H: CN(C)C1[CH]CNCC1 + hydrogen atom, [H]; 416.4
C-H: CN(C)C1C[CH]NCC1 + hydrogen atom, [H]; 385.2
N-H: CN(C)C1CC[N]CC1 + hydrogen atom, [H]; 398.1